Calculated conformers of C/N=C(/COC)Cc1ccncc1 (isolated molecules, atoms numbered as in the SMILES, hydrogens last, machine-learned potential, ±0.004 eV):

conformer	shape	energy above the lowest (eV)
1	N2-C3-C4-O5 -139°; C3-C4-O5-C6 -171°; N2-C3-C7-C8 -118°; C3-C7-C8-C9 69°	0.000
2	N2-C3-C4-O5 137°; C3-C4-O5-C6 174°; N2-C3-C7-C8 120°; C3-C7-C8-C9 -74°	0.001
3	N2-C3-C4-O5 129°; C3-C4-O5-C6 178°; N2-C3-C7-C8 -66°; C3-C7-C8-C9 -48°	0.002
4	N2-C3-C4-O5 -137°; C3-C4-O5-C6 -177°; N2-C3-C7-C8 -119°; C3-C7-C8-C9 -104°	0.003
5	N2-C3-C4-O5 119°; C3-C4-O5-C6 -76°; N2-C3-C7-C8 -72°; C3-C7-C8-C9 -73°	0.021